# Geometry, calculated (gas phase, Å, at the energy minimum)

## FC(F)[C@@H](/C=C\[C@H]1CCNC1)c1ncccn1, C12H15F2N3

Rotational constants (GHz): 0.615, 0.312, 0.230

32
FC(F)[C@@H](/C=C\[C@H]1CCNC1)c1ncccn1 C12H15F2N3
F 2.457 2.957 0.157
C 1.180 2.991 0.620
F 0.539 3.981 -0.057
C 0.509 1.665 0.340
C 1.217 0.547 1.059
C 1.409 -0.682 0.576
C 0.974 -1.212 -0.749
C 2.060 -2.023 -1.488
C 1.311 -3.251 -2.065
N -0.125 -3.033 -1.854
C -0.185 -2.224 -0.642
C -0.937 1.692 0.773
N -1.812 1.082 -0.030
C -3.079 1.068 0.386
C -3.476 1.651 1.579
C -2.481 2.254 2.333
N -1.207 2.277 1.943
H 1.199 3.259 1.674
H 0.533 1.513 -0.737
H 1.546 0.771 2.068
H 1.908 -1.400 1.221
H 0.629 -0.399 -1.388
H 2.531 -1.425 -2.266
H 2.845 -2.334 -0.799
H 1.601 -4.151 -1.522
H 1.515 -3.423 -3.119
H -0.484 -2.477 -2.622
H -0.027 -2.878 0.221
H -1.152 -1.737 -0.533
H -3.792 0.574 -0.261
H -4.505 1.638 1.904
H -2.704 2.731 3.279

## CC(=O)NCC#CS(C)(=O)=O, C6H9NO3S

Rotational constants (GHz): 2.053, 0.382, 0.370

20
CC(=O)NCC#CS(C)(=O)=O C6H9NO3S
C 1.101 2.492 -2.265
C 1.067 1.018 -1.961
O 2.052 0.394 -1.618
N -0.154 0.416 -2.105
C -0.335 -0.949 -1.665
C -0.684 -1.045 -0.245
C -0.995 -1.087 0.922
S -1.412 -1.134 2.585
C 0.172 -1.120 3.351
O -2.036 -2.391 2.845
O -2.082 0.087 2.898
H 1.970 2.699 -2.884
H 1.221 3.033 -1.328
H 0.202 2.844 -2.765
H -0.967 0.997 -2.199
H -1.112 -1.426 -2.259
H 0.603 -1.474 -1.837
H 0.721 -2.003 3.039
H -0.019 -1.142 4.422
H 0.689 -0.207 3.070

## NC[P@@H]c1ccc([N+](=O)[O-])cc1, C7H9N2O2P

Rotational constants (GHz): 2.082, 0.383, 0.372

21
NC[P@@H]c1ccc([N+](=O)[O-])cc1 C7H9N2O2P
N 0.284 2.914 0.073
C 1.670 2.473 0.014
P 1.961 1.120 -1.212
C 0.702 -0.068 -0.628
C -0.548 -0.213 -1.237
C -1.470 -1.138 -0.762
C -1.130 -1.905 0.340
N -2.106 -2.872 0.859
O -3.176 -2.964 0.277
O -1.788 -3.522 1.844
C 0.099 -1.792 0.971
C 1.015 -0.878 0.471
H -0.313 2.155 0.374
H 0.178 3.658 0.750
H 2.080 2.113 0.966
H 2.296 3.307 -0.306
H 1.182 1.676 -2.249
H -0.808 0.408 -2.083
H -2.438 -1.262 -1.222
H 0.324 -2.416 1.822
H 1.987 -0.794 0.939

## CCc1ccc2ccc(C=O)cc2n1, C12H11NO

Rotational constants (GHz): 1.820, 0.367, 0.314

25
CCc1ccc2ccc(C=O)cc2n1 C12H11NO
C -3.670 -1.259 0.385
C -2.374 -2.056 0.532
C -1.204 -1.297 -0.022
C -0.891 -1.387 -1.405
C 0.156 -0.669 -1.911
C 0.905 0.157 -1.042
C 2.013 0.931 -1.476
C 2.704 1.711 -0.591
C 2.310 1.750 0.769
C 3.052 2.589 1.733
O 4.014 3.264 1.446
C 1.241 1.010 1.213
C 0.514 0.192 0.317
N -0.530 -0.532 0.810
H -3.592 -0.314 0.920
H -3.878 -1.040 -0.662
H -4.514 -1.815 0.790
H -2.467 -3.011 0.012
H -2.180 -2.260 1.583
H -1.482 -2.032 -2.040
H 0.423 -0.727 -2.958
H 2.300 0.892 -2.519
H 3.550 2.308 -0.900
H 2.665 2.563 2.766
H 0.933 1.032 2.251

## OCCC[C@@H](O)[C@@H](O)[C@@H]1CO1, C7H14O4

Rotational constants (GHz): 2.065, 0.615, 0.582

25
OCCC[C@@H](O)[C@@H](O)[C@@H]1CO1 C7H14O4
O -2.487 -0.906 0.219
C -2.497 -0.848 -1.214
C -1.074 -0.792 -1.727
C -0.324 0.529 -1.535
C 0.114 0.905 -0.123
O -0.950 1.328 0.711
C 0.888 -0.208 0.574
O 1.916 -0.654 -0.288
C 1.464 0.275 1.883
C 2.770 0.922 1.936
O 2.617 -0.458 2.321
H -3.390 -0.997 0.527
H -2.990 -1.740 -1.603
H -3.054 0.032 -1.547
H -1.128 -0.982 -2.801
H -0.508 -1.621 -1.299
H 0.577 0.485 -2.146
H -0.932 1.354 -1.915
H 0.778 1.768 -0.210
H -1.592 0.603 0.733
H 0.194 -1.028 0.796
H 2.545 -1.123 0.273
H 0.745 0.491 2.661
H 3.321 1.072 1.018
H 2.998 1.591 2.755

## OCCC[C@@H](O)[C@@H](O)[C@H]1CO1, C7H14O4

Rotational constants (GHz): 2.303, 0.545, 0.465

25
OCCC[C@@H](O)[C@@H](O)[C@H]1CO1 C7H14O4
O -2.029 -0.052 2.300
C -0.952 -0.803 2.870
C -0.231 -1.686 1.866
C 0.650 -0.974 0.842
C -0.074 -0.135 -0.204
O -0.545 1.102 0.298
C 0.857 0.225 -1.349
O 1.276 -0.986 -1.959
C 0.175 1.090 -2.367
C 0.502 2.499 -2.507
O 1.056 1.533 -3.413
H -2.704 -0.669 2.010
H -0.272 -0.060 3.282
H -1.332 -1.407 3.696
H 0.397 -2.372 2.439
H -0.968 -2.312 1.351
H 1.228 -1.729 0.308
H 1.362 -0.321 1.356
H -0.901 -0.722 -0.627
H -1.195 0.901 0.986
H 1.719 0.771 -0.947
H 1.775 -0.740 -2.743
H -0.786 0.734 -2.722
H 1.211 2.942 -1.820
H -0.220 3.172 -2.949